## Enthalpies of homolysis of CS(=O)(=O)CCc1cccc([N+](=O)[O-])c1 (computed, isolated molecules, 298.15 K, ±3 kJ/mol)

bond: radicals formed, enthalpy of homolysis (kJ/mol)
- C-S: [CH3] (methyl radical) + O=[N+]([O-])c1cccc(CC[S](=O)=O)c1, 301.7
- C-S: C[S](=O)=O + [CH2]Cc1cccc([N+](=O)[O-])c1, 304.3
- C-C: [CH2]S(C)(=O)=O + [CH2]c1cccc([N+](=O)[O-])c1, 340.5
- C-C: [CH2]CS(C)(=O)=O + O=[N+]([O-])c1c[c]ccc1, 431.9
- C-H: [CH2]S(=O)(=O)CCc1cccc([N+](=O)[O-])c1 + [H] (hydrogen atom), 436.9
- C-H: CS(=O)(=O)[CH]Cc1cccc([N+](=O)[O-])c1 + [H] (hydrogen atom), 420.4
- C-H: CS(=O)(=O)C[CH]c1cccc([N+](=O)[O-])c1 + [H] (hydrogen atom), 368.7
- C-H: CS(=O)(=O)CCc1[c]ccc([N+](=O)[O-])c1 + [H] (hydrogen atom), 476.2
- C-H: CS(=O)(=O)CCc1c[c]cc([N+](=O)[O-])c1 + [H] (hydrogen atom), 475.5
- C-H: CS(=O)(=O)CCc1cc[c]c([N+](=O)[O-])c1 + [H] (hydrogen atom), 485.0
- C-H: CS(=O)(=O)CCc1[c]c([N+](=O)[O-])ccc1 + [H] (hydrogen atom), 481.9
- C-N: CS(=O)(=O)CCc1c[c]ccc1 + O=[N+][O-], 305.8